# Calculated conformers (isolated molecules, atoms numbered as in the SMILES, hydrogens last, ±0.1 kcal/mol)

## Cc1c(S(=O)(=O)[C@@H](NN)[N+](=O)[O-])ccc2cccc(N)c12

{"conformer": "1", "shape": "C2-C3-S4-O5 32°; C3-S4-C7-N8 -157°; S4-C7-N8-N9 -177°; C7-N8-N9-H27 149°; S4-C7-N10-O11 -93°", "energy_above_the_lowest_kcal_per_mol": 0.00}
{"conformer": "2", "shape": "C2-C3-S4-O5 35°; C3-S4-C7-N8 -162°; S4-C7-N8-N9 -84°; C7-N8-N9-H27 -155°; S4-C7-N10-O11 92°", "energy_above_the_lowest_kcal_per_mol": 2.06}
{"conformer": "3", "shape": "C2-C3-S4-O5 -19°; C3-S4-C7-N8 -167°; S4-C7-N8-N9 -176°; C7-N8-N9-H27 -43°; S4-C7-N10-O11 85°", "energy_above_the_lowest_kcal_per_mol": 2.78}
{"conformer": "4", "shape": "C2-C3-S4-O5 19°; C3-S4-C7-N8 -42°; S4-C7-N8-N9 -172°; C7-N8-N9-H27 -41°; S4-C7-N10-O11 -91°", "energy_above_the_lowest_kcal_per_mol": 3.08}
{"conformer": "5", "shape": "C2-C3-S4-O5 -31°; C3-S4-C7-N8 -39°; S4-C7-N8-N9 -172°; C7-N8-N9-H27 77°; S4-C7-N10-O11 95°", "energy_above_the_lowest_kcal_per_mol": 3.29}

## O=C(N[C@@]1(Br)C[C@@H]2N[C@@H]2C1)c1c(CCl)ccc2ccnnc12

{"conformer": "1", "shape": "O1-C2-N3-C4 -4°; C2-N3-C4-Br5 -70°; O1-C2-C11-C12 -34°; C11-C12-C13-Cl14 -70°; hydrogen bond N3-H···N21 1.94 Å", "energy_above_the_lowest_kcal_per_mol": 0.00}
{"conformer": "2", "shape": "O1-C2-N3-C4 -3°; C2-N3-C4-Br5 -74°; O1-C2-C11-C12 20°; C11-C12-C13-Cl14 153°; hydrogen bond N3-H···N21 1.87 Å", "energy_above_the_lowest_kcal_per_mol": 0.26}
{"conformer": "3", "shape": "O1-C2-N3-C4 1°; C2-N3-C4-Br5 74°; O1-C2-C11-C12 -31°; C11-C12-C13-Cl14 -81°; hydrogen bond N3-H···N21 1.96 Å", "energy_above_the_lowest_kcal_per_mol": 1.72}
{"conformer": "4", "shape": "O1-C2-N3-C4 5°; C2-N3-C4-Br5 73°; O1-C2-C11-C12 -24°; C11-C12-C13-Cl14 -153°; hydrogen bond N3-H···N21 1.91 Å", "energy_above_the_lowest_kcal_per_mol": 2.61}

## CCC[C@@H](C)CCc1ccccc1

{"conformer": "1", "shape": "C1-C2-C3-C4 -56°; C2-C3-C4-C5 177°; C3-C4-C6-C7 174°; C4-C6-C7-C8 -60°; C6-C7-C8-C9 110°", "energy_above_the_lowest_kcal_per_mol": 0.00}
{"conformer": "2", "shape": "C1-C2-C3-C4 174°; C2-C3-C4-C5 62°; C3-C4-C6-C7 172°; C4-C6-C7-C8 -60°; C6-C7-C8-C9 108°", "energy_above_the_lowest_kcal_per_mol": 0.09}
{"conformer": "3", "shape": "C1-C2-C3-C4 -175°; C2-C3-C4-C5 172°; C3-C4-C6-C7 176°; C4-C6-C7-C8 -59°; C6-C7-C8-C9 112°", "energy_above_the_lowest_kcal_per_mol": 0.17}
{"conformer": "4", "shape": "C1-C2-C3-C4 59°; C2-C3-C4-C5 58°; C3-C4-C6-C7 173°; C4-C6-C7-C8 -59°; C6-C7-C8-C9 -68°", "energy_above_the_lowest_kcal_per_mol": 0.31}
{"conformer": "5", "shape": "C1-C2-C3-C4 -174°; C2-C3-C4-C5 174°; C3-C4-C6-C7 178°; C4-C6-C7-C8 -174°; C6-C7-C8-C9 -86°", "energy_above_the_lowest_kcal_per_mol": 0.44}